Conformers (computed, gas phase, atoms numbered as in the SMILES, hydrogens last, ±0.4 kJ/mol):

CP(C)[C@@H]1CCCC[C@@H]1CNc1ccncc1

| conformer | shape | energy above the lowest (kJ/mol) |
| --- | --- | --- |
| 1 | C1-P2-C4-C5 -67°; C8-C9-C10-N11 154°; C9-C10-N11-C12 -67°; C10-N11-C12-C13 -15°; P2 on C4 equatorial; C10 on C9 axial | 0.0 |
| 2 | C1-P2-C4-C5 -63°; C8-C9-C10-N11 65°; C9-C10-N11-C12 69°; C10-N11-C12-C13 23°; P2 on C4 equatorial; C10 on C9 axial | 8.4 |
| 3 | C1-P2-C4-C5 -44°; C8-C9-C10-N11 174°; C9-C10-N11-C12 178°; C10-N11-C12-C13 -13°; P2 on C4 axial; C10 on C9 equatorial | 9.4 |
| 4 | C1-P2-C4-C5 -76°; C8-C9-C10-N11 65°; C9-C10-N11-C12 -176°; C10-N11-C12-C13 -16°; P2 on C4 equatorial; C10 on C9 axial | 11.6 |
| 5 | C1-P2-C4-C5 -47°; C8-C9-C10-N11 66°; C9-C10-N11-C12 177°; C10-N11-C12-C13 17°; P2 on C4 axial; C10 on C9 equatorial | 13.9 |

OCc1ccc(Br)cc1

| conformer | shape | energy above the lowest (kJ/mol) |
| --- | --- | --- |
| 1 | H10-O1-C2-C3 -59°; O1-C2-C3-C4 138° | 0.0 |
| 2 | H10-O1-C2-C3 179°; O1-C2-C3-C4 -3° | 3.1 |

COC(=O)C(C)=C=O

| conformer | shape | energy above the lowest (kJ/mol) |
| --- | --- | --- |
| 1 | C1-O2-C3-O4 0°; O2-C3-C5-C6 -179° | 0.0 |
| 2 | C1-O2-C3-O4 0°; O2-C3-C5-C6 0° | 6.1 |

c1ccc([C@@H]2N[C@H]2[C@H]2CO2)cc1

| conformer | shape | energy above the lowest (kJ/mol) |
| --- | --- | --- |
| 1 | C3-C4-C5-N6 -166°; N6-C7-C8-C9 -43° | 0.0 |
| 2 | C3-C4-C5-N6 -167°; N6-C7-C8-C9 -163° | 8.3 |
| 3 | C3-C4-C5-N6 -145°; N6-C7-C8-C9 62° | 15.2 |
| 4 | C3-C4-C5-N6 124°; N6-C7-C8-C9 82° | 17.7 |

O=C[C@@H](CS)C(F)(F)F

| conformer | shape | energy above the lowest (kJ/mol) |
| --- | --- | --- |
| 1 | O1-C2-C3-C4 -1°; C2-C3-C4-S5 -73°; C3-C4-S5-H14 72°; C2-C3-C6-F7 56° | 0.0 |
| 2 | O1-C2-C3-C4 -9°; C2-C3-C4-S5 -72°; C3-C4-S5-H14 -82°; C2-C3-C6-F7 55° | 5.5 |
| 3 | O1-C2-C3-C4 18°; C2-C3-C4-S5 64°; C3-C4-S5-H14 -73°; C2-C3-C6-F7 -173° | 7.6 |
| 4 | O1-C2-C3-C4 65°; C2-C3-C4-S5 53°; C3-C4-S5-H14 71°; C2-C3-C6-F7 179° | 8.9 |
| 5 | O1-C2-C3-C4 129°; C2-C3-C4-S5 -63°; C3-C4-S5-H14 174°; C2-C3-C6-F7 -62° | 11.7 |

CC(C)c1ccc(N(C)C)s1

| conformer | shape | energy above the lowest (kJ/mol) |
| --- | --- | --- |
| 1 | C1-C2-C4-C5 -123°; C6-C7-N8-C9 -147° | 0.0 |
| 2 | C1-C2-C4-C5 -118°; C6-C7-N8-C9 145° | 0.7 |